# Tautomeric equilibria (calculated, isolated molecules, 298.15 K, ±1.4 to 3 kJ/mol)

tautomer A	tautomer B	ΔH (A to B) (kJ/mol)	ΔG (A to B) (kJ/mol)
COCC(=O)N=CCCO	COC=C(O)N=CCCO	34.0	33.9
COc1ccc(C(O)=CC(=O)CC(C)=O)cc1	C=C(O)C=C(O)CC(=O)c1ccc(OC)cc1	74.6	78.0
COc1ccc(C(O)=CC(=O)CC(C)=O)cc1	C=C(O)CC(O)=CC(=O)c1ccc(OC)cc1	45.3	49.4
COc1ccc(C(O)=CC(=O)CC(C)=O)cc1	COc1ccc(C(=O)CC(O)=CC(C)=O)cc1	0.5	0.7
COc1ccc(C(O)=CC(=O)CC(C)=O)cc1	COc1ccc(C(=O)C=C(O)CC(C)=O)cc1	1.6	2.2
CC(=O)c1ccncc1Br	C=C(O)c1ccncc1Br	42.8	44.4
CC(=O)NCCC(C)S(C)(=O)=O	CC(O)=NCCC(C)S(C)(=O)=O	57.5	62.2
CC(=O)NCCC(C)S(C)(=O)=O	C=C(O)NCCC(C)S(C)(=O)=O	108.9	112.8
CCn1nnc(O)n1	CCn1nnc(=O)[nH]1	68.1	68.1
CS(=O)(=O)C1CCCC([N+](=O)[O-])C1	CS(=O)(=O)C1CCCC(=[N+]([O-])O)C1	49.8	47.3
CC(=O)C=CC(O)CN	C=C(O)C=CC(O)CN	41.9	45.5
CN(C)C1CC(N)CCC1=O	CN(C)C1CC(N)CC=C1O	26.5	27.6
CN(C)C1CC(N)CCC1=O	CN(C)C1=C(O)CCC(N)C1	16.5	15.5
CC(=O)c1ncon1	C=C(O)c1ncon1	27.1	30.9
CC(=O)CC=CCN(C)C	CC(=O)C=CCCN(C)C	-7.6	-5.5
CC(=O)CC=CCN(C)C	C=C(O)CC=CCN(C)C	29.0	38.0
CC(=O)CC=CCN(C)C	CC(O)=CC=CCN(C)C	9.7	17.6
CC(=O)CC=CCN(C)C	C=C(O)C=CCCN(C)C	39.2	42.1
O=CCN=CCO	OC=CN=CCO	1.8	4.8